**Geometry, computed (gas phase, Å, at the energy minimum)**

30
C10H10BrF3N2O4
O 1.791 0.067 0.584
H -4.379 0.069 -0.685
H -4.846 1.693 -1.195
O -0.446 2.188 0.632
H 4.253 -0.646 1.224
H 3.078 -1.700 2.019
O 4.321 -2.566 0.586
Br 1.082 -3.434 1.009
C 0.280 -1.223 -0.557
H 3.821 -3.368 0.762
C -0.461 0.924 0.095
H -3.279 -0.111 -2.632
H -2.483 2.407 -1.188
H -3.011 1.867 0.390
C 1.476 -2.098 -0.373
C 2.530 -1.068 0.049
C 3.568 -1.477 1.071
C -2.796 1.525 -0.625
C -4.056 0.946 -1.251
N -1.802 -0.614 -1.189
H 3.025 -0.727 -0.864
F -0.078 3.591 2.221
F 1.625 2.745 1.233
F 0.449 1.531 2.563
N -0.832 -1.536 -1.175
C -1.647 0.556 -0.572
C 0.552 -0.004 0.075
O -3.891 0.633 -2.616
H 1.760 -2.668 -1.248
C 0.395 2.498 1.656
SMILES: OCCc1nnc2c(c1OC(F)(F)F)O[C@@H](CO)[C@H]2Br

13
C3H7BrOSi
H -1.696 -0.951 -0.245
H 1.656 -0.349 -1.515
C -0.657 -0.681 -0.066
Si 0.269 -0.820 -1.703
H -0.221 -1.380 0.647
H 1.482 0.730 1.059
O -1.367 1.588 0.082
Br 0.210 0.157 3.106
H 0.289 -2.231 -2.127
H 0.514 2.132 1.620
H -0.392 0.009 -2.724
C -0.601 0.725 0.448
C 0.513 1.069 1.417
SMILES: O=C(C[SiH3])CBr

37
C11H21NO2S2
H -1.778 -1.666 1.387
C -1.187 -0.900 -0.572
O 1.259 2.486 1.598
H -0.283 -0.470 1.977
C 1.321 -0.848 -0.224
O 0.355 -2.275 -1.894
H -2.286 -2.634 0.014
H 1.572 -0.647 -2.353
N -2.444 -0.171 -0.702
C -1.018 -0.744 -3.204
H -0.012 3.323 3.002
H -1.632 -2.375 -2.018
H 2.343 -2.083 -1.657
H 0.596 4.386 1.714
C 2.335 0.407 1.921
C -0.889 -1.580 -1.938
H 2.261 -0.540 2.459
H -0.254 0.022 -3.298
C -1.466 -2.040 0.413
C 0.034 -0.014 -0.091
H 0.943 2.160 -0.406
S 2.813 0.077 0.213
C 1.464 -1.443 -1.611
H -1.056 1.017 1.466
S 0.096 1.472 -1.181
H -2.838 0.010 0.213
H -1.996 -0.267 -3.239
C -0.143 0.427 1.370
C 1.023 1.163 2.046
H 1.256 -1.679 0.486
H -0.938 -1.416 -4.057
C 0.227 3.389 1.937
H -0.607 -2.693 0.541
H -0.679 3.208 1.353
H 3.134 0.998 2.364
H -2.303 0.728 -1.145
H 0.774 1.213 3.116
SMILES: CO[C@@H]1CS[C@@H]2CO[C@H](C)[C@](C)(N)[C@@]2(S)C1

37
C11H21NO2S2
C 0.446 -1.209 -0.443
H 3.826 -3.907 -0.928
H 1.831 1.260 0.197
C 1.910 -1.395 -0.096
C -1.545 0.411 -0.168
H -2.263 0.565 -2.218
S 0.533 1.057 -2.007
H -1.521 2.474 -0.777
H -1.985 -1.093 -1.669
C -3.326 2.185 0.345
H 2.515 -0.676 -0.661
H 3.203 -1.014 1.617
H -2.024 -1.321 0.824
H -3.384 -0.198 -1.082
O 2.265 -2.703 -0.504
O -1.145 2.330 1.239
H 0.393 3.092 0.112
H 0.712 2.837 1.838
H -3.436 3.242 0.581
H -3.927 1.966 -0.535
C -1.866 1.894 0.088
C 0.845 1.062 0.622
H 0.273 -1.641 -1.427
C 0.010 0.267 -0.420
H -0.043 0.178 -2.833
H 1.867 -2.141 1.907
H -0.139 -1.780 0.278
S 1.141 0.109 2.140
H -1.415 -0.164 1.802
H 4.188 -2.173 -1.063
H 4.056 -2.939 0.537
C 0.229 2.415 0.959
C 3.658 -2.932 -0.480
H -3.687 1.589 1.178
C -2.337 -0.106 -1.364
N -2.012 -0.327 1.002
C 2.154 -1.214 1.409
SMILES: CO[C@@H]1CS[C@@H]2CO[C@H](C)[C@](C)(N)[C@]2(S)C1

17
C6H9NO
H -0.363 2.241 -1.742
H -1.913 -0.024 -0.335
C 1.893 -2.647 2.354
H 2.609 -0.602 -0.016
H -0.161 0.005 1.114
N -2.920 1.411 -1.499
C -1.744 0.840 -0.960
C 1.928 -1.659 1.665
C 1.926 -0.466 0.823
C 0.534 -0.179 0.290
H 0.164 -1.030 -0.289
H 2.277 0.394 1.393
C -0.529 1.373 -1.118
H -3.489 0.727 -1.974
H -2.720 2.166 -2.139
O 0.634 0.964 -0.531
H 1.875 -3.517 2.962
SMILES: C#CCCO/C=C/N

22
C10H12
H -3.125 1.459 2.567
C -1.574 0.155 3.072
C 3.250 -1.406 -2.263
C 1.664 0.156 -1.110
H -3.480 -0.228 2.311
C -1.109 0.502 0.238
C -2.692 0.522 2.207
C 0.365 0.513 -1.774
C -0.647 -0.149 3.778
C -0.830 0.655 -1.180
H 0.416 0.641 -2.849
H 3.542 -2.399 -2.572
H -0.298 0.239 0.906
H 2.420 0.901 -1.368
H -3.156 0.929 0.098
H 1.554 0.168 -0.025
H 1.510 -2.036 -1.289
H 0.165 -0.417 4.408
C -2.332 0.667 0.754
C 2.142 -1.196 -1.555
H 3.895 -0.584 -2.549
H -1.680 0.907 -1.805
SMILES: C#CC/C=C/C=C\CC=C